## Calculated conformers (gas phase, atoms numbered as in the SMILES, hydrogens last, from a machine-learned potential, ±0.4 kJ/mol)

### O=Cc1ccncc1C(F)(F)F

{"conformer": "1", "shape": "O1-C2-C3-C4 -1°; C7-C8-C9-F10 -121°", "relative_energy_kj_per_mol": 0.00}
{"conformer": "2", "shape": "O1-C2-C3-C4 -179°; C7-C8-C9-F10 0°", "relative_energy_kj_per_mol": 11.33}

### O=Cc1ccncc1CO

{"conformer": "1", "shape": "O1-C2-C3-C4 -171°; C7-C8-C9-O10 112°; C8-C9-O10-H17 77°; hydrogen bond O10-H···O1 2.01 Å", "relative_energy_kj_per_mol": 0.00}
{"conformer": "2", "shape": "O1-C2-C3-C4 180°; C7-C8-C9-O10 0°; C8-C9-O10-H17 180°", "relative_energy_kj_per_mol": 8.31}
{"conformer": "3", "shape": "O1-C2-C3-C4 1°; C7-C8-C9-O10 -118°; C8-C9-O10-H17 58°", "relative_energy_kj_per_mol": 9.82}
{"conformer": "4", "shape": "O1-C2-C3-C4 0°; C7-C8-C9-O10 116°; C8-C9-O10-H17 -177°", "relative_energy_kj_per_mol": 13.26}
{"conformer": "5", "shape": "O1-C2-C3-C4 1°; C7-C8-C9-O10 1°; C8-C9-O10-H17 179°", "relative_energy_kj_per_mol": 18.13}

### O=Cc1ccncc1Cc1ccccc1

{"conformer": "1", "shape": "O1-C2-C3-C4 173°; C7-C8-C9-C10 101°; C8-C9-C10-C11 123°", "relative_energy_kj_per_mol": 0.00}
{"conformer": "2", "shape": "O1-C2-C3-C4 1°; C7-C8-C9-C10 111°; C8-C9-C10-C11 145°", "relative_energy_kj_per_mol": 0.85}
{"conformer": "3", "shape": "O1-C2-C3-C4 2°; C7-C8-C9-C10 109°; C8-C9-C10-C11 137°", "relative_energy_kj_per_mol": 1.03}
{"conformer": "4", "shape": "O1-C2-C3-C4 180°; C7-C8-C9-C10 0°; C8-C9-C10-C11 90°", "relative_energy_kj_per_mol": 2.37}
{"conformer": "5", "shape": "O1-C2-C3-C4 0°; C7-C8-C9-C10 -2°; C8-C9-C10-C11 90°", "relative_energy_kj_per_mol": 6.79}

### O=Cc1ccncc1Cl

{"conformer": "1", "shape": "O1-C2-C3-C4 -1°", "relative_energy_kj_per_mol": 0.00}
{"conformer": "2", "shape": "O1-C2-C3-C4 180°", "relative_energy_kj_per_mol": 10.57}

### O=Cc1ccncc1F

{"conformer": "1", "shape": "O1-C2-C3-C4 0°", "relative_energy_kj_per_mol": 0.00}
{"conformer": "2", "shape": "O1-C2-C3-C4 179°", "relative_energy_kj_per_mol": 9.57}

### O=Cc1ccncc1O

{"conformer": "1", "shape": "O1-C2-C3-C4 180°; C7-C8-O9-H14 180°; hydrogen bond O9-H···O1 1.80 Å", "relative_energy_kj_per_mol": 0.00}
{"conformer": "2", "shape": "O1-C2-C3-C4 -1°; C7-C8-O9-H14 -1°", "relative_energy_kj_per_mol": 27.14}